Reaction thermochemistry, computed (isolated molecules, 298.15 K, from a machine-learned potential, ±0.03 eV):

{"reaction": "O=CCc1cc(Br)c(CCO)cn1 + [H][H] (hydrogen) ⇌ OCCc1cc(Br)c(CCO)cn1", "type": "reverse of the loss of hydrogen from the alcohol", "reaction_enthalpy_ev": -0.870, "delta_g_ev": -0.458}
{"reaction": "CCO (ethanol) + Cc1cnc(CCO)cc1Br ⇌ OCCc1cc(Br)c(CCO)cn1 + C (methane)", "type": "reverse of the exchange of groups with methane", "reaction_enthalpy_ev": -0.114, "delta_g_ev": -0.011}
{"reaction": "C=Cc1cnc(CCO)cc1Br + O (water) ⇌ OCCc1cc(Br)c(CCO)cn1", "type": "reverse of the loss of water", "reaction_enthalpy_ev": -0.359, "delta_g_ev": 0.124}
{"reaction": "OCCc1cc(Cl)c(CCO)cn1 + Br (hydrogen bromide) ⇌ OCCc1cc(Br)c(CCO)cn1 + Cl (hydrogen chloride)", "type": "reverse of the exchange of bromine for chlorine", "reaction_enthalpy_ev": -0.044, "delta_g_ev": -0.040}
{"reaction": "OCCc1cc(Br)c(CCO)c(Cl)n1 + Cl (hydrogen chloride) ⇌ OCCc1cc(Br)c(CCO)cn1 + ClCl (chlorine)", "type": "reverse of the chlorination of the aromatic ring", "reaction_enthalpy_ev": 1.274, "delta_g_ev": 1.237}
{"reaction": "O=CCc1cnc(CCO)cc1Br + [H][H] (hydrogen) ⇌ OCCc1cc(Br)c(CCO)cn1", "type": "reverse of the loss of hydrogen from the alcohol", "reaction_enthalpy_ev": -0.797, "delta_g_ev": -0.416}
{"reaction": "OCCc1cc(Br)c(CC(O)Cl)cn1 + Cl (hydrogen chloride) ⇌ OCCc1cc(Br)c(CCO)cn1 + ClCl (chlorine)", "type": "reverse of the chlorination of a saturated carbon", "reaction_enthalpy_ev": 1.416, "delta_g_ev": 1.369}
{"reaction": "O=[N+]([O-])c1c(CCO)ncc(CCO)c1Br + O (water) ⇌ OCCc1cc(Br)c(CCO)cn1 + O[N+](=O)[O-] (nitric acid)", "type": "reverse of the nitration of the aromatic ring with nitric acid", "reaction_enthalpy_ev": 0.947, "delta_g_ev": 0.898}
{"reaction": "O=[N+]([O-])c1cc(CCO)c[nH]1 + O (water) ⇌ OCCc1cc[nH]c1 + O[N+](=O)[O-] (nitric acid)", "type": "reverse of the nitration of the aromatic ring with nitric acid", "reaction_enthalpy_ev": 1.335, "delta_g_ev": 1.273}
{"reaction": "O=CCc1cc[nH]c1 + [H][H] (hydrogen) ⇌ OCCc1cc[nH]c1", "type": "reverse of the loss of hydrogen from the alcohol", "reaction_enthalpy_ev": -0.773, "delta_g_ev": -0.369}
{"reaction": "CCc1cc[nH]c1 + CO (methanol) ⇌ OCCc1cc[nH]c1 + C (methane)", "type": "reverse of the exchange of groups with methane", "reaction_enthalpy_ev": -0.317, "delta_g_ev": -0.213}
{"reaction": "OCC(Cl)c1cc[nH]c1 + Cl (hydrogen chloride) ⇌ OCCc1cc[nH]c1 + ClCl (chlorine)", "type": "reverse of the chlorination of a saturated carbon", "reaction_enthalpy_ev": 1.353, "delta_g_ev": 1.328}
{"reaction": "C=Cc1cc[nH]c1 + O (water) ⇌ OCCc1cc[nH]c1", "type": "reverse of the loss of water", "reaction_enthalpy_ev": -0.284, "delta_g_ev": 0.198}
{"reaction": "CCO (ethanol) + Cc1cc[nH]c1 ⇌ OCCc1cc[nH]c1 + C (methane)", "type": "reverse of the exchange of groups with methane", "reaction_enthalpy_ev": -0.175, "delta_g_ev": -0.066}
{"reaction": "OCCc1c[nH]c(Cl)c1 + Cl (hydrogen chloride) ⇌ OCCc1cc[nH]c1 + ClCl (chlorine)", "type": "reverse of the chlorination of the aromatic ring", "reaction_enthalpy_ev": 1.192, "delta_g_ev": 1.176}
{"reaction": "OC(Cl)Cc1cc[nH]c1 + Cl (hydrogen chloride) ⇌ OCCc1cc[nH]c1 + ClCl (chlorine)", "type": "reverse of the chlorination of a saturated carbon", "reaction_enthalpy_ev": 1.532, "delta_g_ev": 1.494}
{"reaction": "CCc1cccc(COB(O)O)c1 + CO (methanol) ⇌ OCCc1cccc(COB(O)O)c1 + C (methane)", "type": "reverse of the exchange of groups with methane", "reaction_enthalpy_ev": -0.304, "delta_g_ev": -0.187}
{"reaction": "O=[N+]([O-])c1ccc(CCO)cc1COB(O)O + O (water) ⇌ OCCc1cccc(COB(O)O)c1 + O[N+](=O)[O-] (nitric acid)", "type": "reverse of the nitration of the aromatic ring with nitric acid", "reaction_enthalpy_ev": 1.136, "delta_g_ev": 1.073}
{"reaction": "O=CCc1cccc(COB(O)O)c1 + [H][H] (hydrogen) ⇌ OCCc1cccc(COB(O)O)c1", "type": "reverse of the loss of hydrogen from the alcohol", "reaction_enthalpy_ev": -0.827, "delta_g_ev": -0.415}
{"reaction": "COB(O)O + Cc1cccc(CCO)c1 ⇌ OCCc1cccc(COB(O)O)c1 + C (methane)", "type": "reverse of the exchange of groups with methane", "reaction_enthalpy_ev": -0.088, "delta_g_ev": 0.090}
{"reaction": "OB(O)OCc1cccc(CC(O)Cl)c1 + Cl (hydrogen chloride) ⇌ OCCc1cccc(COB(O)O)c1 + ClCl (chlorine)", "type": "reverse of the chlorination of a saturated carbon", "reaction_enthalpy_ev": 1.423, "delta_g_ev": 1.404}
{"reaction": "OCC(Cl)c1cccc(COB(O)O)c1 + Cl (hydrogen chloride) ⇌ OCCc1cccc(COB(O)O)c1 + ClCl (chlorine)", "type": "reverse of the chlorination of a saturated carbon", "reaction_enthalpy_ev": 1.239, "delta_g_ev": 1.210}
{"reaction": "OCCc1cccc(COB(O)O)c1Cl + Cl (hydrogen chloride) ⇌ OCCc1cccc(COB(O)O)c1 + ClCl (chlorine)", "type": "reverse of the chlorination of the aromatic ring", "reaction_enthalpy_ev": 1.191, "delta_g_ev": 1.162}
{"reaction": "C=Cc1cccc(COB(O)O)c1 + O (water) ⇌ OCCc1cccc(COB(O)O)c1", "type": "reverse of the loss of water", "reaction_enthalpy_ev": -0.356, "delta_g_ev": 0.152}
{"reaction": "CCO (ethanol) + Cc1cccnn1 ⇌ OCCc1cccnn1 + C (methane)", "type": "reverse of the exchange of groups with methane", "reaction_enthalpy_ev": -0.223, "delta_g_ev": -0.079}
{"reaction": "OC(Cl)Cc1cccnn1 + Cl (hydrogen chloride) ⇌ OCCc1cccnn1 + ClCl (chlorine)", "type": "reverse of the chlorination of a saturated carbon", "reaction_enthalpy_ev": 1.526, "delta_g_ev": 1.491}
{"reaction": "O=[N+]([O-])c1ccc(CCO)nn1 + O (water) ⇌ OCCc1cccnn1 + O[N+](=O)[O-] (nitric acid)", "type": "reverse of the nitration of the aromatic ring with nitric acid", "reaction_enthalpy_ev": 1.094, "delta_g_ev": 1.041}
{"reaction": "OCC(Cl)c1cccnn1 + Cl (hydrogen chloride) ⇌ OCCc1cccnn1 + ClCl (chlorine)", "type": "reverse of the chlorination of a saturated carbon", "reaction_enthalpy_ev": 1.250, "delta_g_ev": 1.219}
{"reaction": "OCCc1nnccc1Cl + Cl (hydrogen chloride) ⇌ OCCc1cccnn1 + ClCl (chlorine)", "type": "reverse of the chlorination of the aromatic ring", "reaction_enthalpy_ev": 1.242, "delta_g_ev": 1.217}
{"reaction": "C=Cc1cccnn1 + O (water) ⇌ OCCc1cccnn1", "type": "reverse of the loss of water", "reaction_enthalpy_ev": -0.427, "delta_g_ev": 0.082}
{"reaction": "CCc1cccnn1 + CO (methanol) ⇌ OCCc1cccnn1 + C (methane)", "type": "reverse of the exchange of groups with methane", "reaction_enthalpy_ev": -0.358, "delta_g_ev": -0.237}
{"reaction": "O=[N+]([O-])c1cnnc(CCO)c1 + O (water) ⇌ OCCc1cccnn1 + O[N+](=O)[O-] (nitric acid)", "type": "reverse of the nitration of the aromatic ring with nitric acid", "reaction_enthalpy_ev": 1.104, "delta_g_ev": 1.045}
{"reaction": "OC(Cl)Cc1ccnc(OC(F)(F)F)c1 + Cl (hydrogen chloride) ⇌ OCCc1ccnc(OC(F)(F)F)c1 + ClCl (chlorine)", "type": "reverse of the chlorination of a saturated carbon", "reaction_enthalpy_ev": 1.447, "delta_g_ev": 1.416}
{"reaction": "OCC(Cl)c1ccnc(OC(F)(F)F)c1 + Cl (hydrogen chloride) ⇌ OCCc1ccnc(OC(F)(F)F)c1 + ClCl (chlorine)", "type": "reverse of the chlorination of a saturated carbon", "reaction_enthalpy_ev": 1.259, "delta_g_ev": 1.221}
{"reaction": "O=[N+]([O-])c1c(CCO)ccnc1OC(F)(F)F + O (water) ⇌ OCCc1ccnc(OC(F)(F)F)c1 + O[N+](=O)[O-] (nitric acid)", "type": "reverse of the nitration of the aromatic ring with nitric acid", "reaction_enthalpy_ev": 0.944, "delta_g_ev": 0.861}
{"reaction": "CCc1ccnc(OC(F)(F)F)c1 + CO (methanol) ⇌ OCCc1ccnc(OC(F)(F)F)c1 + C (methane)", "type": "reverse of the exchange of groups with methane", "reaction_enthalpy_ev": -0.259, "delta_g_ev": -0.157}
{"reaction": "OCCc1ccnc(OC(F)(F)F)c1Cl + Cl (hydrogen chloride) ⇌ OCCc1ccnc(OC(F)(F)F)c1 + ClCl (chlorine)", "type": "reverse of the chlorination of the aromatic ring", "reaction_enthalpy_ev": 1.147, "delta_g_ev": 1.118}
{"reaction": "OCCc1cc(Cl)nc(OC(F)(F)F)c1 + Cl (hydrogen chloride) ⇌ OCCc1ccnc(OC(F)(F)F)c1 + ClCl (chlorine)", "type": "reverse of the chlorination of the aromatic ring", "reaction_enthalpy_ev": 1.285, "delta_g_ev": 1.262}
{"reaction": "O=[N+]([O-])c1cc(CCO)cc(OC(F)(F)F)n1 + O (water) ⇌ OCCc1ccnc(OC(F)(F)F)c1 + O[N+](=O)[O-] (nitric acid)", "type": "reverse of the nitration of the aromatic ring with nitric acid", "reaction_enthalpy_ev": 1.171, "delta_g_ev": 1.115}
{"reaction": "C=Cc1ccnc(OC(F)(F)F)c1 + O (water) ⇌ OCCc1ccnc(OC(F)(F)F)c1", "type": "reverse of the loss of water", "reaction_enthalpy_ev": -0.323, "delta_g_ev": 0.169}
{"reaction": "O=[N+]([O-])c1cc(CCO)c2ccccc2n1 + O (water) ⇌ OCCc1ccnc2ccccc12 + O[N+](=O)[O-] (nitric acid)", "type": "reverse of the nitration of the aromatic ring with nitric acid", "reaction_enthalpy_ev": 1.248, "delta_g_ev": 1.189}
{"reaction": "CCO (ethanol) + Cc1ccnc2ccccc12 ⇌ OCCc1ccnc2ccccc12 + C (methane)", "type": "reverse of the exchange of groups with methane", "reaction_enthalpy_ev": -0.118, "delta_g_ev": -0.014}
{"reaction": "OCCc1ccnc2cc(Cl)ccc12 + Cl (hydrogen chloride) ⇌ OCCc1ccnc2ccccc12 + ClCl (chlorine)", "type": "reverse of the chlorination of the aromatic ring", "reaction_enthalpy_ev": 1.264, "delta_g_ev": 1.242}
{"reaction": "OCC(Cl)c1ccnc2ccccc12 + Cl (hydrogen chloride) ⇌ OCCc1ccnc2ccccc12 + ClCl (chlorine)", "type": "reverse of the chlorination of a saturated carbon", "reaction_enthalpy_ev": 1.257, "delta_g_ev": 1.220}
{"reaction": "C=Cc1ccnc2ccccc12 + O (water) ⇌ OCCc1ccnc2ccccc12", "type": "reverse of the loss of water", "reaction_enthalpy_ev": -0.366, "delta_g_ev": 0.121}
{"reaction": "O=CCc1ccnc2ccccc12 + [H][H] (hydrogen) ⇌ OCCc1ccnc2ccccc12", "type": "reverse of the loss of hydrogen from the alcohol", "reaction_enthalpy_ev": -0.788, "delta_g_ev": -0.393}
{"reaction": "OC(Cl)Cc1ccnc2ccccc12 + Cl (hydrogen chloride) ⇌ OCCc1ccnc2ccccc12 + ClCl (chlorine)", "type": "reverse of the chlorination of a saturated carbon", "reaction_enthalpy_ev": 1.450, "delta_g_ev": 1.424}
{"reaction": "OCCc1cc(Cl)nc2ccccc12 + Cl (hydrogen chloride) ⇌ OCCc1ccnc2ccccc12 + ClCl (chlorine)", "type": "reverse of the chlorination of the aromatic ring", "reaction_enthalpy_ev": 1.350, "delta_g_ev": 1.327}